Conformers (calculated, gas phase, atoms numbered as in the SMILES, hydrogens last, from a machine-learned potential, ±0.004 eV)

O=Cc1n[nH]c(C[C@H](O)/N=N/c2csnn2)n1

{"conformer": "1", "shape": "O1-C2-C3-N4 171°; N5-C6-C7-C8 -87°; C6-C7-C8-O9 67°; C7-C8-O9-H23 -125°; C7-C8-N10-N11 121°; hydrogen bond O9-H···N11 1.93 Å", "delta_e_ev": 0.000}
{"conformer": "2", "shape": "O1-C2-C3-N4 171°; N5-C6-C7-C8 -84°; C6-C7-C8-O9 67°; C7-C8-O9-H23 -124°; C7-C8-N10-N11 120°; hydrogen bond O9-H···N11 1.93 Å", "delta_e_ev": 0.000}
{"conformer": "3", "shape": "O1-C2-C3-N4 177°; N5-C6-C7-C8 -63°; C6-C7-C8-O9 66°; C7-C8-O9-H23 -136°; C7-C8-N10-N11 127°; hydrogen bond O9-H···N11 1.95 Å", "delta_e_ev": 0.024}
{"conformer": "4", "shape": "O1-C2-C3-N4 178°; N5-C6-C7-C8 -57°; C6-C7-C8-O9 65°; C7-C8-O9-H23 -141°; C7-C8-N10-N11 130°; hydrogen bond O9-H···N11 1.96 Å", "delta_e_ev": 0.026}
{"conformer": "5", "shape": "O1-C2-C3-N4 -1°; N5-C6-C7-C8 42°; C6-C7-C8-O9 -59°; C7-C8-O9-H23 -128°; C7-C8-N10-N11 126°; hydrogen bond N5-H···O9 2.16 Å; hydrogen bond O9-H···N11 1.92 Å", "delta_e_ev": 0.151}

O=Cc1n[nH]cc1C#C[C@H]1CCC[C@H]2CCN[C@@H]2C1

{"conformer": "1", "shape": "O1-C2-C3-N4 -179°", "delta_e_ev": 0.000}
{"conformer": "2", "shape": "O1-C2-C3-N4 179°", "delta_e_ev": 0.105}
{"conformer": "3", "shape": "O1-C2-C3-N4 179°", "delta_e_ev": 0.125}
{"conformer": "4", "shape": "O1-C2-C3-N4 1°", "delta_e_ev": 0.191}
{"conformer": "5", "shape": "O1-C2-C3-N4 0°", "delta_e_ev": 0.210}

O=Cc1n[nH]cc1C#C[C@H]1CCC[C@@H]2CCN[C@H]2C1

{"conformer": "1", "shape": "O1-C2-C3-N4 -180°", "delta_e_ev": 0.000}
{"conformer": "2", "shape": "O1-C2-C3-N4 -180°", "delta_e_ev": 0.045}
{"conformer": "3", "shape": "O1-C2-C3-N4 180°", "delta_e_ev": 0.055}
{"conformer": "4", "shape": "O1-C2-C3-N4 1°", "delta_e_ev": 0.097}
{"conformer": "5", "shape": "O1-C2-C3-N4 180°", "delta_e_ev": 0.098}